## Isomers (calculated, gas phase, 298.15 K)

### C11H13ClN2O3 (±0.012 eV)

isomer: enthalpy above the lowest of these (eV)
O=C(c1oncc1Cl)[C@H]1C[C@H]2CCNC[C@H]2O1: 0.000
O=C(c1oncc1Cl)[C@H]1C[C@@H]2CCNC[C@@H]2O1: 0.012
O=C(c1oncc1Cl)[C@H]1C[C@H]2CCNC[C@@H]2O1: 0.119
O=C(c1oncc1Cl)[C@H]1C[C@@H]2CCNC[C@H]2O1: 0.140

### C10H7FN6O6 (±0.014 eV)

O=Cc1c(F)nnn1C(=O)OCNC(=O)c1oncc1/C=N/O: 0.000
O=Cc1c(F)nnn1C(=O)OCNC(=O)c1oncc1/C=N\O: 0.091

### C12H21N (±0.01 eV)

C=C[C@H](N/C=C/C(C)(C)C)C1CC1: 0.000
C=C[C@H](N/C=C\C(C)(C)C)C1CC1: 0.076

### C11H7F5 (±0.03 eV)

FC(F)C=C=Cc1ccc(C(F)(F)F)cc1: 0.000
FC(F)[C@H]1C=C1c1ccc(C(F)(F)F)cc1: 0.648

### C12H19N9O3 (±0.015 eV)

CC#CN(CNC(=O)N[C@H]1NC[C@H](NC(C)=O)CO1)c1nnn[nH]1: 0.000
CC#CN(CNC(=O)N[C@H]1NC[C@@H](NC(C)=O)CO1)c1nnn[nH]1: 0.032

### C14H17N3OS (±0.013 eV)

S[C@H]1CCCN[C@H]1COc1nncc2ccccc12: 0.000
S[C@H]1CCCN[C@@H]1COc1nncc2ccccc12: 0.012